Conformers of CS[C@@H]1CCC[C@H]1C#N, computed (isolated molecules, atoms numbered as in the SMILES, hydrogens last, ±0.1 kcal/mol)

conformer  shape              ΔE (kcal/mol)
1          C1-S2-C3-C4 -173°  0.00
2          C1-S2-C3-C4 -75°   0.61
3          C1-S2-C3-C4 55°    1.35